**Electron affinities of radicals, computed (gas phase, 298.15 K, machine-learned potential, ±0.5 kcal/mol)**

| radical | anion | electron affinity (kcal/mol) |
| --- | --- | --- |
| [CH2]C(=O)c1ccc(N)o1 | [CH2-]C(=O)c1ccc(N)o1 | 43.8 |
| CC(=O)c1ccc([NH])o1 | CC(=O)c1ccc([NH-])o1 | 48.5 |